**Electron affinities of radicals, computed (isolated molecules, 298.15 K, machine-learned potential, ±0.5 kcal/mol)**

radical: anion | electron affinity (kcal/mol)
- CC([NH])(O)[SiH3]: CC([NH-])(O)[SiH3] | 36.9
- CC(C)CC([O])CC(N)=O: CC(C)CC([O-])CC(N)=O | 68.0
- CC(C)CC(O)[CH]C(N)=O: CC(C)CC(O)[CH-]C(N)=O | 43.2
- CC(C)CC(O)CC([NH])=O: CC(C)CC(O)CC([NH-])=O | 76.6
- C=C[C](OC#N)C(C)=O: C=C[C-](OC#N)C(C)=O | 58.2
- [CH2]C(=O)C(C=C)OC#N: C=CC(OC#N)C([CH2-])=O | 61.1
- Cc1nnoc1C=N[O]: Cc1nnoc1C=N[O-] | 60.2
- C=CC[N]C(=O)Nc1cccs1: C=CC[N-]C(=O)Nc1cccs1 | 67.3
- C=CCNC(=O)[N]c1cccs1: C=CCNC(=O)[N-]c1cccs1 | 54.0